## Conformers, calculated (gas phase, atoms numbered as in the SMILES, hydrogens last, from a machine-learned potential, ±0.004 eV)

### CN(C)C/C=C/[N+](=O)[O-]

{"conformer": "1", "shape": "C1-N2-C4-C5 160°; N2-C4-C5-C6 -13°; C5-C6-N7-O8 -1°", "relative_energy_ev": 0.000}
{"conformer": "2", "shape": "C1-N2-C4-C5 68°; N2-C4-C5-C6 -129°; C5-C6-N7-O8 1°", "relative_energy_ev": 0.009}
{"conformer": "3", "shape": "C1-N2-C4-C5 -64°; N2-C4-C5-C6 -118°; C5-C6-N7-O8 0°", "relative_energy_ev": 0.061}
{"conformer": "4", "shape": "C1-N2-C4-C5 172°; N2-C4-C5-C6 -115°; C5-C6-N7-O8 -179°", "relative_energy_ev": 0.077}
{"conformer": "5", "shape": "C1-N2-C4-C5 -67°; N2-C4-C5-C6 -1°; C5-C6-N7-O8 180°", "relative_energy_ev": 0.147}

19
CN(C)C/C=C/[N+](=O)[O-] conformer 1, 0.000 eV
C 1.624 -1.314 1.279
N 0.703 -0.699 0.339
C -0.032 -1.730 -0.378
C -0.204 0.198 1.026
C -0.848 1.207 0.130
C -0.446 1.446 -1.111
N -1.105 2.467 -1.912
O -2.041 3.092 -1.436
O -0.656 2.628 -3.041
H 2.215 -0.546 1.774
H 1.104 -1.908 2.047
H 2.300 -1.975 0.740
H -0.604 -2.375 0.307
H -0.727 -1.279 -1.083
H 0.666 -2.352 -0.934
H -0.992 -0.352 1.568
H 0.357 0.747 1.787
H -1.672 1.788 0.525
H 0.359 0.956 -1.628

19
CN(C)C/C=C/[N+](=O)[O-] conformer 2, 0.009 eV
C 0.271 0.467 -1.715
N 0.759 1.017 -0.461
C 0.768 2.468 -0.519
C -0.055 0.568 0.655
C 0.107 -0.898 0.889
C -0.921 -1.728 0.999
N -0.715 -3.148 1.251
O 0.424 -3.572 1.371
O -1.732 -3.827 1.321
H 0.303 -0.621 -1.686
H -0.764 0.778 -1.929
H 0.908 0.807 -2.528
H -0.239 2.886 -0.671
H 1.174 2.871 0.406
H 1.400 2.792 -1.343
H 0.286 1.095 1.549
H -1.121 0.815 0.515
H 1.112 -1.290 0.976
H -1.966 -1.477 0.918

19
CN(C)C/C=C/[N+](=O)[O-] conformer 3, 0.061 eV
C 1.887 0.204 -1.233
N 0.574 0.822 -1.221
C -0.403 -0.007 -1.905
C 0.137 1.203 0.114
C -0.062 0.056 1.067
C -1.238 -0.227 1.609
N -1.393 -1.351 2.524
O -0.421 -2.041 2.789
O -2.522 -1.524 2.967
H 2.215 0.093 -2.266
H 1.908 -0.790 -0.767
H 2.600 0.845 -0.716
H -0.521 -1.001 -1.452
H -0.093 -0.140 -2.939
H -1.372 0.490 -1.899
H 0.887 1.877 0.531
H -0.794 1.764 0.019
H 0.779 -0.576 1.321
H -2.165 0.301 1.456

19
CN(C)C/C=C/[N+](=O)[O-] conformer 4, 0.077 eV
C 1.486 1.129 -1.716
N 0.964 0.164 -0.763
C 2.000 -0.197 0.190
C -0.203 0.727 -0.097
C -0.904 -0.273 0.767
C -2.136 -0.687 0.505
N -2.798 -1.655 1.369
O -3.924 -1.991 1.024
O -2.213 -2.068 2.358
H 0.720 1.372 -2.451
H 1.812 2.061 -1.231
H 2.338 0.697 -2.237
H 2.324 0.663 0.797
H 1.650 -0.981 0.858
H 2.863 -0.580 -0.351
H 0.079 1.595 0.525
H -0.889 1.086 -0.864
H -0.411 -0.669 1.643
H -2.756 -0.392 -0.325

### CN(C)C/C=C\[N+](=O)[O-]

{"conformer": "1", "shape": "C1-N2-C4-C5 -72°; N2-C4-C5-C6 167°; C5-C6-N7-O8 -168°", "relative_energy_ev": 0.000}
{"conformer": "2", "shape": "C1-N2-C4-C5 -73°; N2-C4-C5-C6 122°; C5-C6-N7-O8 -23°", "relative_energy_ev": 0.052}

19
CN(C)C/C=C\[N+](=O)[O-] conformer 1, 0.000 eV
C -1.587 0.875 0.868
N -0.183 0.642 1.166
C 0.458 1.893 1.533
C 0.486 0.058 0.013
C 0.061 -1.367 -0.162
C 0.234 -2.184 -1.199
N 0.906 -1.792 -2.421
O 0.791 -2.556 -3.371
O 1.541 -0.744 -2.436
H -2.074 -0.059 0.591
H -2.086 1.271 1.750
H -1.718 1.588 0.040
H -0.044 2.313 2.403
H 1.500 1.711 1.789
H 0.421 2.635 0.721
H 0.308 0.633 -0.906
H 1.564 0.081 0.180
H -0.455 -1.798 0.688
H -0.122 -3.199 -1.247

19
CN(C)C/C=C\[N+](=O)[O-] conformer 2, 0.052 eV
C -0.562 -1.529 0.503
N -0.403 -0.264 1.206
C -1.633 0.072 1.902
C -0.052 0.801 0.273
C 1.367 0.633 -0.171
C 1.891 0.484 -1.385
N 1.133 0.429 -2.628
O -0.047 0.108 -2.608
O 1.767 0.702 -3.639
H 0.354 -1.779 -0.028
H -1.383 -1.495 -0.228
H -0.766 -2.316 1.225
H -2.482 0.198 1.213
H -1.500 0.997 2.462
H -1.879 -0.723 2.603
H -0.742 0.857 -0.573
H -0.104 1.746 0.819
H 2.092 0.649 0.635
H 2.948 0.432 -1.581

### CN(C)C/C=C/c1ccc(F)cc1

{"conformer": "1", "shape": "C1-N2-C4-C5 -171°; N2-C4-C5-C6 -126°; C5-C6-C7-C8 -169°", "relative_energy_ev": 0.000}
{"conformer": "2", "shape": "C1-N2-C4-C5 -75°; N2-C4-C5-C6 -16°; C5-C6-C7-C8 -15°", "relative_energy_ev": 0.040}
{"conformer": "3", "shape": "C1-N2-C4-C5 61°; N2-C4-C5-C6 -113°; C5-C6-C7-C8 -9°", "relative_energy_ev": 0.067}
{"conformer": "4", "shape": "C1-N2-C4-C5 176°; N2-C4-C5-C6 -108°; C5-C6-C7-C8 -12°", "relative_energy_ev": 0.085}
{"conformer": "5", "shape": "C1-N2-C4-C5 -62°; N2-C4-C5-C6 -102°; C5-C6-C7-C8 -163°", "relative_energy_ev": 0.086}